## Electron affinities of radicals, calculated (gas phase, 298.15 K, ±1.9 kJ/mol)

radical         anion            electron affinity (kJ/mol)
[O]C1CCC(O)CC1  [O-]C1CCC(O)CC1  207